Reaction thermochemistry (calculated, isolated molecules, 298.15 K, ±0.8 kcal/mol):

reaction                                                                                             type                                                            heat of reaction (kcal/mol)  ΔG (kcal/mol)  log10 K
ethanol, CCO + CCOc1c[nH]c(OCN)n1 = CCOc1c[nH]c(OC(N)CO)n1 + methane, C                              reverse of the exchange of groups with methane                  -7.9                         -4.8           3.5
CCOc1c[nH]c(OC(N)C(O)Cl)n1 + hydrogen chloride, Cl = CCOc1c[nH]c(OC(N)CO)n1 + chlorine, ClCl         reverse of the chlorination of a saturated carbon               30.8                         30.0           -22.0
CCOc1nc(OC(N)CO)[nH]c1[N+](=O)[O-] + water, O = CCOc1c[nH]c(OC(N)CO)n1 + nitric acid, O[N+](=O)[O-]  reverse of the nitration of the aromatic ring with nitric acid  29.9                         28.6           -21.0
CCOc1c[nH]c(OC(C)N)n1 + methanol, CO = CCOc1c[nH]c(OC(N)CO)n1 + methane, C                           reverse of the exchange of groups with methane                  -6.4                         -3.1           2.3